Conformers (computed, isolated molecules, atoms numbered as in the SMILES, hydrogens last, machine-learned potential, ±0.4 kJ/mol):

CP(C)[C@@H]1S[C@@](C)([N+](=O)[O-])O[C@]1(C(F)(F)F)S(N)(=O)=O

{"conformer": "1", "shape": "C1-P2-C4-S5 39°; S5-C6-N8-O9 71°; O11-C12-C13-F14 -64°; O11-C12-S17-N18 51°; C12-S17-N18-H31 100°", "delta_e_kj_per_mol": 0.00}
{"conformer": "2", "shape": "C1-P2-C4-S5 -63°; S5-C6-N8-O9 68°; O11-C12-C13-F14 -63°; O11-C12-S17-N18 50°; C12-S17-N18-H31 -113°", "delta_e_kj_per_mol": 3.31}
{"conformer": "3", "shape": "C1-P2-C4-S5 -65°; S5-C6-N8-O9 -50°; O11-C12-C13-F14 55°; O11-C12-S17-N18 48°; C12-S17-N18-H31 -65°", "delta_e_kj_per_mol": 5.11}
{"conformer": "4", "shape": "C1-P2-C4-S5 41°; S5-C6-N8-O9 -52°; O11-C12-C13-F14 72°; O11-C12-S17-N18 -172°; C12-S17-N18-H31 97°", "delta_e_kj_per_mol": 8.10}

CP(C)[C@@H]1S[C@](C)([N+](=O)[O-])O[C@]1(C(F)(F)F)S(N)(=O)=O

{"conformer": "1", "shape": "C1-P2-C4-S5 -57°; S5-C6-N8-O9 44°; O11-C12-C13-F14 53°; O11-C12-S17-N18 45°; C12-S17-N18-H31 70°; hydrogen bond N18-H···O10 2.11 Å", "delta_e_kj_per_mol": 0.00}
{"conformer": "2", "shape": "C1-P2-C4-S5 -160°; S5-C6-N8-O9 44°; O11-C12-C13-F14 54°; O11-C12-S17-N18 43°; C12-S17-N18-H31 69°; hydrogen bond N18-H···O10 2.12 Å", "delta_e_kj_per_mol": 2.78}
{"conformer": "3", "shape": "C1-P2-C4-S5 -58°; S5-C6-N8-O9 77°; O11-C12-C13-F14 176°; O11-C12-S17-N18 -68°; C12-S17-N18-H31 -69°; hydrogen bond N18-H···O10 2.04 Å", "delta_e_kj_per_mol": 4.54}

CC(C)c1cc(F)cc(C#N)c1

{"conformer": "1", "shape": "C1-C2-C4-C5 62°", "delta_e_kj_per_mol": 0.00}
{"conformer": "2", "shape": "C1-C2-C4-C5 -118°", "delta_e_kj_per_mol": 0.31}